**Bond strengths (calculated, gas phase, 298.15 K, some bonds left out, machine-learned potential, ±1.8 kJ/mol)**

N#Cc1ccc(C(O)Cl)cc1:

{"bond": "C-Cl", "radicals_formed": "N#Cc1ccc([CH]O)cc1 + chlorine atom ([Cl])", "bond_dissociation_enthalpy_kj_per_mol": 287.3}
{"bond": "C-O", "radicals_formed": "N#Cc1ccc([CH]Cl)cc1 + hydroxyl radical ([OH])", "bond_dissociation_enthalpy_kj_per_mol": 347.0}
{"bond": "C-H", "radicals_formed": "N#Cc1ccc([C](O)Cl)cc1 + hydrogen atom ([H])", "bond_dissociation_enthalpy_kj_per_mol": 349.7}
{"bond": "C-C", "radicals_formed": "N#Cc1cc[c]cc1 + O[CH]Cl", "bond_dissociation_enthalpy_kj_per_mol": 414.5}
{"bond": "O-H", "radicals_formed": "N#Cc1ccc(C([O])Cl)cc1 + hydrogen atom ([H])", "bond_dissociation_enthalpy_kj_per_mol": 451.0}
{"bond": "C-H", "radicals_formed": "N#Cc1c[c]c(C(O)Cl)cc1 + hydrogen atom ([H])", "bond_dissociation_enthalpy_kj_per_mol": 476.4}
{"bond": "C-H", "radicals_formed": "N#Cc1[c]cc(C(O)Cl)cc1 + hydrogen atom ([H])", "bond_dissociation_enthalpy_kj_per_mol": 480.5}
{"bond": "C-C", "radicals_formed": "[C]#N + OC(Cl)c1cc[c]cc1", "bond_dissociation_enthalpy_kj_per_mol": 558.5}

NC(=O)C(O)Cl:

{"bond": "C-Cl", "radicals_formed": "NC(=O)[CH]O + chlorine atom ([Cl])", "bond_dissociation_enthalpy_kj_per_mol": 299.4}
{"bond": "C-C", "radicals_formed": "N[C]=O + O[CH]Cl", "bond_dissociation_enthalpy_kj_per_mol": 353.5}
{"bond": "C-H", "radicals_formed": "NC(=O)[C](O)Cl + hydrogen atom ([H])", "bond_dissociation_enthalpy_kj_per_mol": 364.1}
{"bond": "C-O", "radicals_formed": "NC(=O)[CH]Cl + hydroxyl radical ([OH])", "bond_dissociation_enthalpy_kj_per_mol": 384.0}
{"bond": "C-N", "radicals_formed": "amino radical ([NH2]) + O=[C]C(O)Cl", "bond_dissociation_enthalpy_kj_per_mol": 434.9}
{"bond": "O-H", "radicals_formed": "NC(=O)C([O])Cl + hydrogen atom ([H])", "bond_dissociation_enthalpy_kj_per_mol": 449.0}
{"bond": "N-H", "radicals_formed": "[NH]C(=O)C(O)Cl + hydrogen atom ([H])", "bond_dissociation_enthalpy_kj_per_mol": 480.1}

NC(O)Cl:

{"bond": "C-Cl", "radicals_formed": "N[CH]O + chlorine atom ([Cl])", "bond_dissociation_enthalpy_kj_per_mol": 352.9}
{"bond": "C-N", "radicals_formed": "amino radical ([NH2]) + O[CH]Cl", "bond_dissociation_enthalpy_kj_per_mol": 377.0}
{"bond": "C-H", "radicals_formed": "N[C](O)Cl + hydrogen atom ([H])", "bond_dissociation_enthalpy_kj_per_mol": 394.8}
{"bond": "C-O", "radicals_formed": "N[CH]Cl + hydroxyl radical ([OH])", "bond_dissociation_enthalpy_kj_per_mol": 403.0}
{"bond": "N-H", "radicals_formed": "[NH]C(O)Cl + hydrogen atom ([H])", "bond_dissociation_enthalpy_kj_per_mol": 431.8}
{"bond": "O-H", "radicals_formed": "NC([O])Cl + hydrogen atom ([H])", "bond_dissociation_enthalpy_kj_per_mol": 451.5}

Nc1ccc(C(O)Cl)cc1:

{"bond": "C-Cl", "radicals_formed": "Nc1ccc([CH]O)cc1 + chlorine atom ([Cl])", "bond_dissociation_enthalpy_kj_per_mol": 300.7}
{"bond": "C-O", "radicals_formed": "Nc1ccc([CH]Cl)cc1 + hydroxyl radical ([OH])", "bond_dissociation_enthalpy_kj_per_mol": 349.4}
{"bond": "C-H", "radicals_formed": "Nc1ccc([C](O)Cl)cc1 + hydrogen atom ([H])", "bond_dissociation_enthalpy_kj_per_mol": 359.2}
{"bond": "N-H", "radicals_formed": "[NH]c1ccc(C(O)Cl)cc1 + hydrogen atom ([H])", "bond_dissociation_enthalpy_kj_per_mol": 381.6}
{"bond": "C-C", "radicals_formed": "Nc1cc[c]cc1 + O[CH]Cl", "bond_dissociation_enthalpy_kj_per_mol": 420.6}
{"bond": "C-N", "radicals_formed": "amino radical ([NH2]) + OC(Cl)c1cc[c]cc1", "bond_dissociation_enthalpy_kj_per_mol": 438.3}
{"bond": "O-H", "radicals_formed": "Nc1ccc(C([O])Cl)cc1 + hydrogen atom ([H])", "bond_dissociation_enthalpy_kj_per_mol": 439.7}
{"bond": "C-H", "radicals_formed": "Nc1c[c]c(C(O)Cl)cc1 + hydrogen atom ([H])", "bond_dissociation_enthalpy_kj_per_mol": 472.6}
{"bond": "C-H", "radicals_formed": "Nc1[c]cc(C(O)Cl)cc1 + hydrogen atom ([H])", "bond_dissociation_enthalpy_kj_per_mol": 475.1}

O=C(O)C(O)Cl:

{"bond": "C-Cl", "radicals_formed": "O=C(O)[CH]O + chlorine atom ([Cl])", "bond_dissociation_enthalpy_kj_per_mol": 286.3}
{"bond": "C-C", "radicals_formed": "O=[C]O + O[CH]Cl", "bond_dissociation_enthalpy_kj_per_mol": 360.8}
{"bond": "C-H", "radicals_formed": "O=C(O)[C](O)Cl + hydrogen atom ([H])", "bond_dissociation_enthalpy_kj_per_mol": 371.4}
{"bond": "C-O", "radicals_formed": "O=C(O)[CH]Cl + hydroxyl radical ([OH])", "bond_dissociation_enthalpy_kj_per_mol": 377.5}
{"bond": "O-H", "radicals_formed": "[O]C(Cl)C(=O)O + hydrogen atom ([H])", "bond_dissociation_enthalpy_kj_per_mol": 463.7}
{"bond": "C-O", "radicals_formed": "O=[C]C(O)Cl + hydroxyl radical ([OH])", "bond_dissociation_enthalpy_kj_per_mol": 464.1}

O=[N+]([O-])C(O)Cl:

{"bond": "C-N", "radicals_formed": "O=[N+][O-] + O[CH]Cl", "bond_dissociation_enthalpy_kj_per_mol": 231.0}
{"bond": "C-Cl", "radicals_formed": "O=[N+]([O-])[CH]O + chlorine atom ([Cl])", "bond_dissociation_enthalpy_kj_per_mol": 291.7}
{"bond": "C-H", "radicals_formed": "O=[N+]([O-])[C](O)Cl + hydrogen atom ([H])", "bond_dissociation_enthalpy_kj_per_mol": 379.9}
{"bond": "C-O", "radicals_formed": "O=[N+]([O-])[CH]Cl + hydroxyl radical ([OH])", "bond_dissociation_enthalpy_kj_per_mol": 400.5}
{"bond": "O-H", "radicals_formed": "[O]C(Cl)[N+](=O)[O-] + hydrogen atom ([H])", "bond_dissociation_enthalpy_kj_per_mol": 479.8}

OB(O)C(O)Cl:

{"bond": "C-Cl", "radicals_formed": "O[CH]B(O)O + chlorine atom ([Cl])", "bond_dissociation_enthalpy_kj_per_mol": 304.2}
{"bond": "C-H", "radicals_formed": "OB(O)[C](O)Cl + hydrogen atom ([H])", "bond_dissociation_enthalpy_kj_per_mol": 354.7}
{"bond": "C-O", "radicals_formed": "OB(O)[CH]Cl + hydroxyl radical ([OH])", "bond_dissociation_enthalpy_kj_per_mol": 364.1}
{"bond": "C-B", "radicals_formed": "O[B]O + O[CH]Cl", "bond_dissociation_enthalpy_kj_per_mol": 412.3}
{"bond": "O-H", "radicals_formed": "[O]C(Cl)B(O)O + hydrogen atom ([H])", "bond_dissociation_enthalpy_kj_per_mol": 419.1}
{"bond": "O-H", "radicals_formed": "[O]B(O)C(O)Cl + hydrogen atom ([H])", "bond_dissociation_enthalpy_kj_per_mol": 485.5}
{"bond": "B-O", "radicals_formed": "hydroxyl radical ([OH]) + O[B]C(O)Cl", "bond_dissociation_enthalpy_kj_per_mol": 634.7}

OC(Cl)C(F)(F)F:

{"bond": "C-Cl", "radicals_formed": "O[CH]C(F)(F)F + chlorine atom ([Cl])", "bond_dissociation_enthalpy_kj_per_mol": 334.2}
{"bond": "C-C", "radicals_formed": "O[CH]Cl + F[C](F)F", "bond_dissociation_enthalpy_kj_per_mol": 383.0}
{"bond": "C-O", "radicals_formed": "hydroxyl radical ([OH]) + FC(F)(F)[CH]Cl", "bond_dissociation_enthalpy_kj_per_mol": 398.4}
{"bond": "C-H", "radicals_formed": "O[C](Cl)C(F)(F)F + hydrogen atom ([H])", "bond_dissociation_enthalpy_kj_per_mol": 405.2}
{"bond": "O-H", "radicals_formed": "[O]C(Cl)C(F)(F)F + hydrogen atom ([H])", "bond_dissociation_enthalpy_kj_per_mol": 460.6}
{"bond": "C-F", "radicals_formed": "OC(Cl)[C](F)F + fluorine atom ([F])", "bond_dissociation_enthalpy_kj_per_mol": 524.1}